# Conformers (calculated, isolated molecules, atoms numbered as in the SMILES, hydrogens last, machine-learned potential, ±0.1 kcal/mol)

## CN(C)CC(=O)C[C@@H](O)CCO

conformer: shape, ΔE (kcal/mol)
1: C1-N2-C4-C5 -69°; N2-C4-C5-O6 138°; C4-C5-C7-C8 168°; C5-C7-C8-O9 61°; C7-C8-O9-H24 -58°; hydrogen bond O9-H···O6 2.01 Å; hydrogen bond O12-H···O9 1.96 Å, 0.00
2: C1-N2-C4-C5 -63°; N2-C4-C5-O6 -7°; C4-C5-C7-C8 163°; C5-C7-C8-O9 62°; C7-C8-O9-H24 -58°; hydrogen bond O9-H···O6 2.00 Å; hydrogen bond O12-H···O9 1.95 Å, 1.38
3: C1-N2-C4-C5 162°; N2-C4-C5-O6 94°; C4-C5-C7-C8 79°; C5-C7-C8-O9 -70°; C7-C8-O9-H24 62°; hydrogen bond O9-H···N2 1.89 Å, 1.70
4: C1-N2-C4-C5 -166°; N2-C4-C5-O6 -148°; C4-C5-C7-C8 60°; C5-C7-C8-O9 -69°; C7-C8-O9-H24 -2°; hydrogen bond O9-H···N2 1.89 Å, 2.18
5: C1-N2-C4-C5 -166°; N2-C4-C5-O6 -104°; C4-C5-C7-C8 -86°; C5-C7-C8-O9 77°; C7-C8-O9-H24 -52°; hydrogen bond O9-H···N2 1.84 Å, 2.31

## COCNC(=O)CS

1: C1-O2-C3-N4 -70°; O2-C3-N4-C5 102°; C3-N4-C5-O6 2°; N4-C5-C7-S8 -17°; C5-C7-S8-H17 -69°, 0.00
2: C1-O2-C3-N4 -69°; O2-C3-N4-C5 99°; C3-N4-C5-O6 9°; N4-C5-C7-S8 99°; C5-C7-S8-H17 58°, 0.92
3: C1-O2-C3-N4 -67°; O2-C3-N4-C5 -74°; C3-N4-C5-O6 179°; N4-C5-C7-S8 -83°; C5-C7-S8-H17 -56°, 2.69
4: C1-O2-C3-N4 -66°; O2-C3-N4-C5 -72°; C3-N4-C5-O6 175°; N4-C5-C7-S8 166°; C5-C7-S8-H17 23°, 3.74

17
COCNC(=O)CS conformer 1, 0.00 kcal/mol
C 0.1208 -1.9212 -1.5917
O -0.7072 -2.1476 -0.4646
C -1.3210 -0.9780 -0.0007
N -0.4016 -0.0526 0.6118
C 0.0644 1.0451 -0.0297
O -0.2706 1.3730 -1.1536
C 1.0918 1.8887 0.7133
S 1.2654 1.6495 2.4981
H 0.4656 -2.8946 -1.9260
H 0.9825 -1.3019 -1.3353
H -0.4356 -1.4290 -2.3918
H -2.0465 -1.2988 0.7413
H -1.8142 -0.4419 -0.8130
H -0.0346 -0.2462 1.5293
H 0.8875 2.9293 0.4800
H 2.0687 1.6503 0.2927
H 0.0845 2.1759 2.8400

17
COCNC(=O)CS conformer 2, 0.92 kcal/mol
C -0.2537 1.6513 1.4713
O -0.0118 2.2567 0.2110
C -0.5220 1.5073 -0.8550
N 0.1808 0.2644 -1.0639
C -0.2911 -0.9266 -0.6009
O -1.3990 -1.0701 -0.1191
C 0.6699 -2.0897 -0.7084
S 1.4723 -2.3751 0.8941
H 0.0759 2.3588 2.2253
H 0.3068 0.7209 1.5803
H -1.3171 1.4391 1.6008
H -1.5700 1.2495 -0.6970
H -0.4120 2.1318 -1.7367
H 1.1465 0.3166 -1.3373
H 1.4745 -1.9028 -1.4174
H 0.1195 -2.9740 -1.0144
H 0.3305 -2.5580 1.5674

17
COCNC(=O)CS conformer 3, 2.69 kcal/mol
C 0.2746 2.4116 0.7616
O 0.2985 1.0850 1.2509
C 1.0684 0.2235 0.4520
N 0.5244 -0.0068 -0.8582
C -0.5640 -0.7790 -1.1463
O -0.9689 -0.9137 -2.2853
C -1.2344 -1.4848 0.0108
S -0.3808 -3.0402 0.3972
H -0.3052 2.9980 1.4665
H -0.1948 2.4656 -0.2225
H 1.2877 2.8201 0.6993
H 1.1318 -0.7113 1.0020
H 2.0750 0.6271 0.3154
H 0.9450 0.4332 -1.6587
H -1.2132 -0.8915 0.9221
H -2.2624 -1.6832 -0.2728
H -0.4816 -3.5537 -0.8341

17
COCNC(=O)CS conformer 4, 3.74 kcal/mol
C 0.4440 -1.7280 -1.7175
O 0.2342 -1.6637 -0.3199
C -0.9409 -0.9765 0.0214
N -0.9318 0.4212 -0.3129
C -0.1999 1.3932 0.3104
O -0.1906 2.5338 -0.1053
C 0.5313 0.9526 1.5681
S 1.7736 2.1450 2.1060
H 1.3378 -2.3219 -1.8764
H 0.5933 -0.7343 -2.1439
H -0.4031 -2.2100 -2.2151
H -1.0525 -1.1078 1.0940
H -1.8033 -1.4197 -0.4832
H -1.3984 0.7321 -1.1481
H 1.0274 0.0005 1.3940
H -0.2169 0.8058 2.3491
H 1.1957 3.1778 1.4792

## c1c(CNCc2nnsn2)n[nH]c1/N=N/[C@@H]1CCCCCCN1

1: C1-C2-C3-N4 101°; C2-C3-N4-C5 -71°; C3-N4-C5-C6 66°; N4-C5-C6-N7 48°; N12-C13-N14-N15 -2°; hydrogen bond N23-H···N14 2.05 Å, 0.00
2: C1-C2-C3-N4 -75°; C2-C3-N4-C5 -62°; C3-N4-C5-C6 172°; N4-C5-C6-N7 147°; N12-C13-N14-N15 -180°, 2.40
3: C1-C2-C3-N4 50°; C2-C3-N4-C5 69°; C3-N4-C5-C6 61°; N4-C5-C6-N7 41°; N12-C13-N14-N15 179°, 2.73
4: C1-C2-C3-N4 -68°; C2-C3-N4-C5 178°; C3-N4-C5-C6 59°; N4-C5-C6-N7 -133°; N12-C13-N14-N15 -2°, 3.79
5: C1-C2-C3-N4 -64°; C2-C3-N4-C5 179°; C3-N4-C5-C6 59°; N4-C5-C6-N7 -125°; N12-C13-N14-N15 178°, 4.66